Enthalpies of homolysis (calculated, isolated molecules, 298.15 K, ±1.9 kJ/mol)

N#Cc1cocc1O

bond	radicals formed	enthalpy of homolysis (kJ/mol)
C-C	[C]#N + Oc1[c]coc1	591.2
C-H	N#Cc1co[c]c1O + hydrogen atom, [H]	513.4
C-H	N#Cc1[c]occ1O + hydrogen atom, [H]	505.0
C-O	N#Cc1[c]coc1 + hydroxyl radical, [OH]	482.2
O-H	N#Cc1cocc1[O] + hydrogen atom, [H]	352.6

CN=C(CF)OC

bond	radicals formed	enthalpy of homolysis (kJ/mol)
C-F	[CH2]C(=NC)OC + fluorine atom, [F]	425.3
C-H	[CH2]OC(CF)=NC + hydrogen atom, [H]	414.3
C-O	CN=[C]CF + methoxy radical, C[O]	394.5
C-H	CN=C([CH]F)OC + hydrogen atom, [H]	385.4
C-C	CN=[C]OC + [CH2]F	382.3
C-H	[CH2]N=C(CF)OC + hydrogen atom, [H]	379.9
C-N	methyl radical, [CH3] + COC(=[N])CF	333.3
C-O	CN=C([O])CF + methyl radical, [CH3]	299.4

C#CN1CNCC(C#Cc2ccccc2)C1

bond	radicals formed	enthalpy of homolysis (kJ/mol)
C-C	[C]#CC1CNCN(C#C)C1 + phenyl radical, [c]1ccccc1	573.4
C-C	C#CN1C[CH]CNC1 + [C]#Cc1ccccc1	508.2
C-N	[C]#C + C(#CC1C[N]CNC1)c1ccccc1	475.8
C-H	[C]#CN1CNCC(C#Cc2ccccc2)C1 + hydrogen atom, [H]	467.8
C-H	C#CN1CNCC(C#Cc2[c]cccc2)C1 + hydrogen atom, [H]	464.8
C-H	C#CN1CNCC(C#Cc2c[c]ccc2)C1 + hydrogen atom, [H]	463.5
C-H	C#CN1CNCC(C#Cc2cc[c]cc2)C1 + hydrogen atom, [H]	461.1
N-H	C#CN1C[N]CC(C#Cc2ccccc2)C1 + hydrogen atom, [H]	404.7
C-H	C#CN1[CH]C(C#Cc2ccccc2)CNC1 + hydrogen atom, [H]	399.1
C-H	C#CN1CN[CH]C(C#Cc2ccccc2)C1 + hydrogen atom, [H]	390.0
C-H	C#CN1[CH]NCC(C#Cc2ccccc2)C1 + hydrogen atom, [H]	379.6
C-H	C#CN1CNC[C](C#Cc2ccccc2)C1 + hydrogen atom, [H]	349.8